Conformers of N#C[C@H](Br)C[C@@H]1CO1 (computed, gas phase, atoms numbered as in the SMILES, hydrogens last, machine-learned potential, ±0.4 kJ/mol):

conformer: shape | energy above the lowest (kJ/mol)
1: C2-C3-C5-C6 -174°; C3-C5-C6-C7 135° | 0.0
2: C2-C3-C5-C6 57°; C3-C5-C6-C7 -92° | 3.5
3: C2-C3-C5-C6 -175°; C3-C5-C6-C7 -101° | 5.5
4: C2-C3-C5-C6 -60°; C3-C5-C6-C7 -89° | 5.6
5: C2-C3-C5-C6 60°; C3-C5-C6-C7 161° | 8.1

14
N#C[C@H](Br)C[C@@H]1CO1 conformer 1, 0.0 kJ/mol
N -1.06 2.88 -2.14
C -0.92 1.80 -1.75
C -0.70 0.46 -1.22
Br -2.37 -0.54 -1.38
C -0.22 0.50 0.22
C 0.15 -0.87 0.72
C 1.37 -1.08 1.48
O 1.30 -1.43 0.10
H 0.01 -0.07 -1.85
H -0.99 0.95 0.85
H 0.66 1.14 0.26
H -0.67 -1.57 0.85
H 1.44 -1.92 2.16
H 2.01 -0.23 1.71

14
N#C[C@H](Br)C[C@@H]1CO1 conformer 2, 3.5 kJ/mol
N -2.35 -0.39 1.42
C -1.39 -0.89 1.02
C -0.19 -1.50 0.46
Br 1.09 -1.81 1.90
C 0.43 -0.64 -0.65
C 0.78 0.75 -0.21
C -0.17 1.84 -0.36
O 0.93 1.69 -1.26
H -0.43 -2.49 0.09
H -0.29 -0.58 -1.46
H 1.32 -1.16 -1.02
H 1.53 0.83 0.57
H -0.11 2.70 0.30
H -1.15 1.64 -0.79

14
N#C[C@H](Br)C[C@@H]1CO1 conformer 3, 5.5 kJ/mol
N -1.71 -2.49 2.24
C -1.19 -1.98 1.34
C -0.56 -1.30 0.22
Br 1.21 -2.06 -0.05
C -0.50 0.21 0.45
C 0.03 0.95 -0.74
C 1.41 1.41 -0.81
O 0.35 2.32 -0.51
H -1.11 -1.53 -0.69
H 0.12 0.42 1.32
H -1.51 0.55 0.67
H -0.49 0.77 -1.68
H 1.88 1.55 -1.78
H 2.08 1.19 0.02

14
N#C[C@H](Br)C[C@@H]1CO1 conformer 4, 5.6 kJ/mol
N 1.07 -2.70 -1.17
C 0.37 -2.11 -0.47
C -0.49 -1.31 0.39
Br -2.11 -2.33 0.79
C -0.85 0.03 -0.24
C 0.38 0.85 -0.52
C 0.92 1.75 0.50
O 0.17 2.26 -0.61
H -0.00 -1.17 1.35
H -1.41 -0.14 -1.16
H -1.50 0.58 0.45
H 1.06 0.45 -1.26
H 1.97 2.00 0.49
H 0.42 1.82 1.46